Calculated positions (Å) and forces (kcal/mol/Å, ±0.2), one bond to hydrogen stretched or pressed. Atoms in the order of the SMILES, hydrogens last

molecule,bond,relaxed length (Å),length (Å),"force on H, away from its neighbour (kcal/mol/Å)",energy above the relaxed shape (kcal/mol)
C#CC/C=C/OCC(=C)[Si](C)(C)C,C13–H30,1.092,1.199,-60.2,3.6
C=C(/C=C\c1ccc(C(F)(F)F)cc1)N(C)C,C7–H23,1.081,0.994,89.9,3.6

# C#CC/C=C/OCC(=C)[Si](C)(C)C

C1: at (-3.715, 3.231, 2.532); force (-0.2, 0.9, 0.1)
C2: at (-3.723, 2.031, 2.434); force (0.1, -0.7, -0.1)
C3: at (-3.723, 0.575, 2.303); force (0.1, 0.1, -0.4)
C4: at (-2.671, 0.032, 1.369); force (-0.4, -0.2, 0.4)
C5: at (-1.814, 0.810, 0.707); force (0.6, 0.7, -0.1)
O6: at (-0.837, 0.422, -0.149); force (-0.5, -0.4, 0.2)
C7: at (-0.709, -0.980, -0.361); force (0.3, 0.2, -0.4)
C8: at (0.465, -1.209, -1.267); force (-0.2, -0.4, 0.1)
C9: at (0.336, -2.055, -2.297); force (0.3, 0.2, 0.2)
Si10: at (2.088, -0.343, -0.876); force (2.1, 1.3, -0.5)
C11: at (2.026, 1.440, -1.421); force (-1.3, -0.5, -0.1)
C12: at (3.466, -1.220, -1.783); force (-0.3, 0.3, -0.1)
C13: at (2.360, -0.442, 0.970); force (46.6, 24.3, 12.9)
H14: at (-3.717, 4.289, 2.623); force (0.0, -0.4, 0.1)
H15: at (-3.590, 0.137, 3.295); force (0.0, 0.0, 0.2)
H16: at (-4.711, 0.257, 1.963); force (0.1, 0.1, 0.1)
H17: at (-2.651, -1.043, 1.263); force (0.0, -0.1, -0.1)
H18: at (-1.833, 1.886, 0.808); force (0.0, -0.1, 0.0)
H19: at (-0.542, -1.467, 0.607); force (-0.1, -0.1, 0.2)
H20: at (-1.634, -1.375, -0.791); force (-0.1, -0.1, 0.0)
H21: at (1.168, -2.292, -2.947); force (-0.2, -0.1, 0.2)
H22: at (-0.608, -2.543, -2.521); force (0.0, 0.1, 0.0)
H23: at (1.214, 1.965, -0.918); force (0.4, 0.0, -0.2)
H24: at (1.856, 1.510, -2.496); force (0.1, 0.1, 0.1)
H25: at (2.963, 1.948, -1.194); force (0.7, 0.2, 0.2)
H26: at (3.528, -2.271, -1.502); force (0.1, -0.4, 0.1)
H27: at (4.426, -0.753, -1.554); force (-0.2, 0.1, 0.2)
H28: at (3.328, -1.167, -2.864); force (0.1, 0.0, 0.0)
H29: at (1.552, 0.059, 1.506); force (1.4, 1.3, 1.1)
H30: at (3.388, 0.093, 1.278); force (-51.7, -26.9, -15.1)
H31: at (2.405, -1.476, 1.313); force (2.1, 0.6, 0.8)

# C=C(/C=C\c1ccc(C(F)(F)F)cc1)N(C)C

C1: at (0.178, 2.335, 2.919); force (0.5, -0.7, -1.2)
C2: at (0.555, 1.619, 1.838); force (0.0, 0.3, 0.6)
C3: at (1.495, 0.500, 2.048); force (-0.3, 0.4, 0.0)
C4: at (1.576, -0.685, 1.419); force (0.5, -0.8, 0.1)
C5: at (0.709, -1.232, 0.365); force (0.4, 0.1, -0.1)
C6: at (-0.677, -1.047, 0.369); force (1.3, -0.6, -0.7)
C7: at (-1.464, -1.590, -0.635); force (85.5, -11.4, -1.9)
C8: at (-0.875, -2.325, -1.659); force (2.0, 0.1, 0.8)
C9: at (-1.718, -2.858, -2.776); force (-0.2, -0.4, -0.1)
F10: at (-2.969, -3.122, -2.381); force (0.2, 0.3, 0.4)
F11: at (-1.812, -1.981, -3.788); force (0.1, 0.0, -0.1)
F12: at (-1.217, -3.987, -3.290); force (0.0, 0.2, -0.1)
C13: at (0.499, -2.536, -1.669); force (0.0, 0.2, 0.0)
C14: at (1.279, -2.000, -0.653); force (-0.7, -0.1, -0.1)
N15: at (0.056, 1.833, 0.553); force (-0.6, 0.1, 0.3)
C16: at (-0.969, 2.843, 0.425); force (1.0, 0.3, 0.2)
C17: at (1.019, 1.891, -0.533); force (0.8, -0.4, -0.2)
H18: at (-0.512, 3.161, 2.863); force (-0.4, 0.6, 0.1)
H19: at (0.551, 2.058, 3.892); force (0.1, -0.2, 0.4)
H20: at (2.209, 0.673, 2.844); force (0.1, 0.1, 0.2)
H21: at (2.388, -1.338, 1.723); force (-0.2, 0.2, -0.1)
H22: at (-1.135, -0.488, 1.170); force (-0.2, 0.2, 0.2)
H23: at (-2.450, -1.463, -0.621); force (-89.1, 11.5, 1.5)
H24: at (0.952, -3.120, -2.457); force (0.2, -0.1, 0.0)
H25: at (2.347, -2.173, -0.652); force (0.3, 0.0, 0.0)
H26: at (-0.591, 3.855, 0.630); force (-0.3, -0.3, -0.1)
H27: at (-1.786, 2.634, 1.112); force (-0.3, -0.2, 0.1)
H28: at (-1.352, 2.820, -0.592); force (-0.2, 0.0, -0.4)
H29: at (1.518, 2.868, -0.575); force (-0.1, 0.0, 0.0)
H30: at (1.777, 1.124, -0.412); force (-0.4, 0.4, -0.1)
H31: at (0.503, 1.722, -1.477); force (0.0, 0.1, 0.2)